## Computed geometry (isolated molecules, Å, at the energy minimum)

18
C6H4F3NO4
C -0.3410 1.6229 -1.4380
H -2.1908 1.7173 -2.4580
C -1.2420 2.1934 -2.2500
O 2.7532 -1.8667 0.1973
H 0.5994 2.1074 -1.2260
H -1.0474 3.1464 -2.7178
C -1.0064 -1.5887 1.5660
O 2.0503 1.1534 0.2999
F -0.5117 -0.8602 2.5602
N 2.3564 -1.0492 1.0089
F -2.2080 -1.0948 1.2715
C 1.5355 0.0867 0.4157
F -1.1452 -2.8324 1.9620
O -0.1833 -1.5933 0.4827
C -0.6163 0.3433 -0.8242
O 2.5717 -1.0199 2.2035
H -1.5633 -0.1260 -1.0625
C 0.1892 -0.3397 0.0086

Structure: C=C/C=C(/OC(F)(F)F)C(=O)[N+](=O)[O-]

18
C6H4F3NO4
H 2.6663 1.6300 1.4033
O -0.4162 -1.5250 -0.6055
N -1.2093 2.0470 -1.3838
C 2.6581 0.5492 1.4418
F -1.2954 -3.3836 0.0407
O -0.5492 2.5607 -2.2688
F -2.4512 -1.5844 0.3114
H 1.7007 -1.2391 0.8681
C -0.3377 -0.1442 -0.5705
C -1.3283 0.5299 -1.4173
C 1.7055 -0.1601 0.8218
F -0.7472 -1.9546 1.5529
O -1.7999 2.6114 -0.4794
H 0.6953 1.5708 0.0011
O -2.1637 0.0393 -2.1038
H 3.4432 0.0629 2.0003
C 0.6597 0.4907 0.0682
C -1.2309 -2.1010 0.3193

Structure: C=C/C=C(\OC(F)(F)F)C(=O)[N+](=O)[O-]

32
C14H17F
C 1.5963 2.2833 1.6147
H 3.3658 0.6800 0.2539
H -0.6863 -1.6569 -3.5607
H -2.1413 1.5200 0.8209
C -0.4147 -0.3267 -1.9017
C -0.9295 -1.2207 0.2561
H -1.6081 -3.2515 0.2951
H -1.0048 -1.1023 1.3303
C -1.1029 1.6389 1.1076
H -1.1468 -4.0328 -3.3241
C -0.4933 -0.1478 -0.5233
H 2.1899 -0.1166 -0.8218
H 0.6732 3.4061 3.2108
H 1.2867 0.1671 1.4453
H -0.0732 0.4916 -2.5235
C -1.1948 -2.6131 -1.7110
H -1.6120 2.4780 2.9500
H 0.8431 1.7036 3.5553
H 0.0071 1.8995 -0.6854
C -0.7590 -1.5421 -2.4866
C -1.2730 -2.4323 -0.3290
H 2.6165 2.2457 2.0015
H 1.5305 3.1602 0.9676
C -0.0758 1.1568 0.1148
C -1.5988 -3.9162 -2.3409
H -2.6811 -3.9682 -2.4648
C 0.6000 2.4149 2.7594
C 2.3951 0.7768 -0.2332
F 2.4879 1.8454 -1.1246
H -1.2974 -4.7610 -1.7236
C 1.3062 1.0398 0.7805
C -0.8057 2.1804 2.2904

Structure: Cc1ccc([C@H]2C=CCC[C@@H]2CF)cc1

24
C11H10N2O
C -2.3475 -0.3152 -3.8068
C 2.1399 -0.4805 2.3013
C -2.5575 1.3081 -1.8136
H -3.3801 1.9216 -2.1396
C -1.8329 1.4216 -0.6130
H -1.9736 2.1549 0.1617
O -1.7527 -1.2606 -4.2971
N 3.1362 -0.7221 3.2447
H 3.7573 -1.4790 3.0139
C 2.3315 -0.8175 0.9600
N -0.9754 -0.2524 -1.7847
C -0.8517 0.4349 -0.6174
H 3.2507 -1.3014 0.6565
H -0.9298 0.9337 2.0223
H -3.1930 0.1609 -4.3272
H 2.8074 -0.7891 4.1931
H 0.7909 0.4359 3.6997
C 0.1734 0.1183 0.3712
C 1.3641 -0.5190 0.0132
H -0.4519 -1.0630 -2.0674
H 1.5573 -0.7656 -1.0228
C -2.0076 0.2554 -2.5278
C 0.9553 0.1655 2.6647
C -0.0102 0.4547 1.7152

Structure: Nc1ccc(-c2ccc(C=O)[nH]2)cc1

16
C7H5F3O
F -0.4912 1.2469 -2.6776
H -1.4100 -0.8534 -0.8851
H -0.1112 -1.8661 1.4730
C -1.9506 0.3165 2.9445
C -0.5728 -0.5903 -0.2614
H 1.1401 0.8961 1.5087
C 0.6685 0.5969 -2.6824
F 1.4792 1.1826 -3.5396
C -1.1914 -0.2052 2.1668
C -0.2766 -0.8201 1.2167
H 1.9722 -0.6426 1.1346
F 0.4289 -0.6432 -3.1009
O 1.2710 0.6188 -1.4696
C 0.5902 0.0406 -0.4335
C 1.0745 -0.0488 0.9750
H -2.6209 0.7712 3.6307

Structure: C#C[C@H]1C=C(OC(F)(F)F)C1

25
C10H13NSi
C -1.9575 -0.0098 -0.2287
C 2.6923 -1.6416 0.1691
H 4.7384 -0.1197 -1.8652
C 2.3571 0.4195 -1.0105
H -1.8770 0.2856 -1.2603
C -0.8981 -0.5683 0.6747
H 0.9903 -2.4100 1.2094
C -2.9937 0.3316 0.8032
H 4.9788 -1.5297 -1.0241
H -5.3877 1.0691 -0.3396
C -1.5608 0.7405 0.9878
H -4.7616 2.2741 1.6306
H 0.4018 1.2641 -0.8959
C 0.5153 -0.5724 0.2163
H -3.3391 -0.4951 1.4256
Si -4.2461 1.6432 0.3997
C 1.3679 -1.6100 0.5856
H -1.1192 1.7188 1.0640
H -1.1748 -1.4216 1.2913
N 4.5514 -0.6187 -1.0114
C 1.0358 0.4420 -0.5896
H -3.5921 2.6709 -0.4374
H 2.7391 1.2215 -1.6292
C 3.2041 -0.6264 -0.6382
H 3.3351 -2.4578 0.4731

Structure: Nc1ccc([C@H]2[C@@H]3[C@@H]([SiH3])[C@H]23)cc1